## Conformers, computed (isolated molecules, atoms numbered as in the SMILES, hydrogens last, ±0.1 kcal/mol)

### O=C1CC[C@H](O)C[C@H]1Cl

{"conformer": "1", "shape": "C4-C5-O6-H15 173°", "relative_energy_kcal_per_mol": 0.00}
{"conformer": "2", "shape": "C4-C5-O6-H15 -59°", "relative_energy_kcal_per_mol": 0.41}
{"conformer": "3", "shape": "C4-C5-O6-H15 69°", "relative_energy_kcal_per_mol": 3.41}
{"conformer": "4", "shape": "C4-C5-O6-H15 172°", "relative_energy_kcal_per_mol": 4.19}
{"conformer": "5", "shape": "C4-C5-O6-H15 -64°", "relative_energy_kcal_per_mol": 4.98}

### O=C1CC[C@H](O)C[C@@H]1Cl

{"conformer": "1", "shape": "C4-C5-O6-H15 -86°", "relative_energy_kcal_per_mol": 0.00}
{"conformer": "2", "shape": "C4-C5-O6-H15 59°", "relative_energy_kcal_per_mol": 1.13}
{"conformer": "3", "shape": "C4-C5-O6-H15 -62°", "relative_energy_kcal_per_mol": 1.21}
{"conformer": "4", "shape": "C4-C5-O6-H15 63°", "relative_energy_kcal_per_mol": 2.06}

### O=C1CC[C@H](O)C[C@H]1F

{"conformer": "1", "shape": "C4-C5-O6-H15 65°", "relative_energy_kcal_per_mol": 0.00}
{"conformer": "2", "shape": "C4-C5-O6-H15 64°", "relative_energy_kcal_per_mol": 0.35}
{"conformer": "3", "shape": "C4-C5-O6-H15 -60°", "relative_energy_kcal_per_mol": 0.77}
{"conformer": "4", "shape": "C4-C5-O6-H15 66°", "relative_energy_kcal_per_mol": 4.21}
{"conformer": "5", "shape": "C4-C5-O6-H15 54°", "relative_energy_kcal_per_mol": 4.68}

### O=C1CC[C@H](S)C[C@H]1C(F)(F)F

{"conformer": "1", "shape": "C4-C5-S6-H18 178°; C7-C8-C9-F10 61°", "relative_energy_kcal_per_mol": 0.00}
{"conformer": "2", "shape": "C4-C5-S6-H18 -60°; C7-C8-C9-F10 -178°", "relative_energy_kcal_per_mol": 0.31}
{"conformer": "3", "shape": "C4-C5-S6-H18 58°; C7-C8-C9-F10 -177°", "relative_energy_kcal_per_mol": 0.31}
{"conformer": "4", "shape": "C4-C5-S6-H18 -59°; C7-C8-C9-F10 -176°", "relative_energy_kcal_per_mol": 0.96}
{"conformer": "5", "shape": "C4-C5-S6-H18 174°; C7-C8-C9-F10 66°", "relative_energy_kcal_per_mol": 3.42}

### O=C1CC[C@H](S)C[C@H]1Cc1ccccc1

{"conformer": "1", "shape": "C4-C5-S6-H21 -179°; C7-C8-C9-C10 -62°; C8-C9-C10-C11 -71°", "relative_energy_kcal_per_mol": 0.00}
{"conformer": "2", "shape": "C4-C5-S6-H21 62°; C7-C8-C9-C10 47°; C8-C9-C10-C11 -97°", "relative_energy_kcal_per_mol": 0.70}
{"conformer": "3", "shape": "C4-C5-S6-H21 175°; C7-C8-C9-C10 47°; C8-C9-C10-C11 82°", "relative_energy_kcal_per_mol": 0.77}
{"conformer": "4", "shape": "C4-C5-S6-H21 179°; C7-C8-C9-C10 -160°; C8-C9-C10-C11 -94°", "relative_energy_kcal_per_mol": 0.80}
{"conformer": "5", "shape": "C4-C5-S6-H21 -65°; C7-C8-C9-C10 -63°; C8-C9-C10-C11 104°", "relative_energy_kcal_per_mol": 1.22}

### O=C1CC[C@H](S)C[C@@H]1S

{"conformer": "1", "shape": "C4-C5-S6-H15 -63°; C7-C8-S9-H19 -122°", "relative_energy_kcal_per_mol": 0.00}
{"conformer": "2", "shape": "C4-C5-S6-H15 -178°; C7-C8-S9-H19 -122°", "relative_energy_kcal_per_mol": 0.32}
{"conformer": "3", "shape": "C4-C5-S6-H15 57°; C7-C8-S9-H19 -121°", "relative_energy_kcal_per_mol": 0.40}
{"conformer": "4", "shape": "C4-C5-S6-H15 -63°; C7-C8-S9-H19 59°", "relative_energy_kcal_per_mol": 0.95}
{"conformer": "5", "shape": "C4-C5-S6-H15 178°; C7-C8-S9-H19 59°", "relative_energy_kcal_per_mol": 1.37}